# Isomers, computed (gas phase, 298.15 K, ±0.01 eV)

## C15H23N3OS2

| isomer | relative enthalpy (eV) |
| --- | --- |
| OCC[C@@]1(Cc2cnnnc2S)CCC[C@H]2CSCC[C@H]21 | 0.314 |
| OCC[C@@]1(Cc2cnnnc2S)CCC[C@@H]2CSCC[C@H]21 | 0.092 |
| OCC[C@@]1(Cc2cnnnc2S)CCC[C@H]2CSCC[C@@H]21 | 0.085 |
| OCC[C@@]1(Cc2cnnnc2S)CCC[C@@H]2CSCC[C@@H]21 | 0.000 |

## C15H22BrNO

| isomer | relative enthalpy (eV) |
| --- | --- |
| CO[C@@H](Cc1ccccc1Br)[C@H]1CCCCCN1 | 0.020 |
| CO[C@@H](Cc1ccccc1Br)[C@@H]1CCCCCN1 | 0.000 |

## C8H9NO2

| isomer | relative enthalpy (eV) |
| --- | --- |
| C=C/C(O)=C\C(=O)CCC#N | 0.428 |
| C=C/C(O)=C/C(=O)CCC#N | 0.000 |

## C6H14N2O2S

| isomer | relative enthalpy (eV) |
| --- | --- |
| CN(/C=C\S(C)(=O)=O)CCN | 0.236 |
| CN(/C=C/S(C)(=O)=O)CCN | 0.000 |

## C7H6F6O2

| isomer | relative enthalpy (eV) |
| --- | --- |
| C=CO[C@@H](/C=C\C(F)(F)F)OC(F)(F)F | 0.128 |
| C=CO[C@@H](/C=C/C(F)(F)F)OC(F)(F)F | 0.000 |

## C9H16NP

| isomer | relative enthalpy (eV) |
| --- | --- |
| C#CCCN(C)/C=C\P(C)C | 0.175 |
| C#CCCN(C)/C=C/P(C)C | 0.000 |